**Isomers (calculated, gas phase, 298.15 K)**

C15H27N5O2 (±0.3 kcal/mol):

| isomer | relative enthalpy (kcal/mol) |
| --- | --- |
| C[C@@H]1CC[C@@H]2CNCO[C@]2(CN)[C@H]1NCc1c[nH]cc1NO | 0.0 |
| C[C@@H]1CC[C@@H]2CNCO[C@]2(CN)[C@@H]1NCc1c[nH]cc1NO | 1.4 |
| C[C@@H]1CC[C@@H]2CNCO[C@@]2(CN)[C@@H]1NCc1c[nH]cc1NO | 8.2 |
| C[C@@H]1CC[C@@H]2CNCO[C@@]2(CN)[C@H]1NCc1c[nH]cc1NO | 8.5 |

C5H10FNO2 (±0.19 kcal/mol):

| isomer | relative enthalpy (kcal/mol) |
| --- | --- |
| COC/C(CCF)=N/O | 0.0 |
| COC/C(CCF)=N\O | 0.7 |

CH2N2O3 (±0.16 kcal/mol):

| isomer | relative enthalpy (kcal/mol) |
| --- | --- |
| O=[N+]([O-])/C=N/O | 0.0 |
| O=[N+]([O-])/C=N\O | 2.3 |

C17H25N2O2P (±0.3 kcal/mol):

| isomer | relative enthalpy (kcal/mol) |
| --- | --- |
| CP(C)[C@@H]1CCCCC[C@@]1(NC(=O)c1ccccc1)C(N)=O | 0.0 |
| CP(C)[C@@H]1CCCCC[C@]1(NC(=O)c1ccccc1)C(N)=O | 3.4 |

C3H4ClNOS (±0.3 kcal/mol):

| isomer | relative enthalpy (kcal/mol) |
| --- | --- |
| O=C(CCl)/N=C/S | 0.0 |
| O=C(CS)/N=C\Cl | 0.5 |

C7H11FN2O (±0.2 kcal/mol):

| isomer | relative enthalpy (kcal/mol) |
| --- | --- |
| CO/C(CCF)=N/CCC#N | 0.0 |
| CO/C(CCF)=N\CCC#N | 3.4 |

C11H10BNO3 (±0.3 kcal/mol):

| isomer | relative enthalpy (kcal/mol) |
| --- | --- |
| N#Cc1ccc(CC(=O)/C=C\B(O)O)cc1 | 0.0 |
| N#Cc1ccc(CC(=O)/C=C/B(O)O)cc1 | 2.7 |

C10H18BClO3 (±0.2 kcal/mol):

| isomer | relative enthalpy (kcal/mol) |
| --- | --- |
| OB(O)[C@@H]1CC[C@H]2CCCC[C@@H]2[C@@]1(O)Cl | 0.0 |
| OB(O)[C@@H]1CC[C@@H]2CCCC[C@H]2[C@]1(O)Cl | 2.1 |
| OB(O)[C@@H]1CC[C@@H]2CCCC[C@@H]2[C@]1(O)Cl | 5.8 |
| OB(O)[C@@H]1CC[C@@H]2CCCC[C@@H]2[C@@]1(O)Cl | 5.8 |